# Isomers (calculated, isolated molecules, 298.15 K)

## C6H9BrO3 (±1.9 kJ/mol)

| isomer | enthalpy above the lowest of these (kJ/mol) |
| --- | --- |
| CC(=O)O[C@H]1CO[C@H](Br)C1 | 0 |
| C=C[C@H](OC)OC(=O)CBr | 100 |
| COC(=O)[C@H](Br)C[C@H]1CO1 | 119 |
| COCC(=O)/C=C\[C@H](O)Br | 141 |

## C13H17NO3 (±1.1 kJ/mol)

| isomer | enthalpy above the lowest of these (kJ/mol) |
| --- | --- |
| Oc1ncccc1[C@H](O)[C@@H]1C[C@H]2OCCC[C@@H]12 | 0 |
| Oc1ncccc1[C@H](O)[C@H]1C[C@H]2OCCC[C@@H]12 | 10 |
| Oc1ncccc1[C@H](O)[C@H]1C[C@H]2OCCC[C@H]12 | 30 |
| Oc1ncccc1[C@H](O)[C@@H]1C[C@H]2OCCC[C@H]12 | 46 |

## C13H11F5 (±1.2 kJ/mol)

| isomer | enthalpy above the lowest of these (kJ/mol) |
| --- | --- |
| FC(F)/C(=C/c1ccc(C(F)(F)F)cc1)C1CC1 | 0 |
| FC(F)/C(=C\c1ccc(C(F)(F)F)cc1)C1CC1 | 1 |

## C7H13NO2Si (±2 kJ/mol)

| isomer | enthalpy above the lowest of these (kJ/mol) |
| --- | --- |
| C[Si](C)(C)/N=C/C=C/C(=O)O | 0 |
| CC(C)[C@H]1C(=O)NC(=O)[C@@H]1[SiH3] | 22 |
| CC(=O)N[C@H]1CC[C@H]([SiH3])C1=O | 83 |
| COc1cc([Si](C)(C)C)no1 | 191 |
| C[Si](C)(C)/C=C/C=C/[N+](=O)[O-] | 363 |

## C9H15NO2S (±2 kJ/mol)

| isomer | enthalpy above the lowest of these (kJ/mol) |
| --- | --- |
| CS[C@H]1CCC(=O)[C@H](NC(C)=O)C1 | 0 |
| CS[C@H]1C[C@H](NC(C)=O)CCC1=O | 18 |
| COC(=O)[C@]12CCCC[C@@H]1NCS2 | 47 |
| COC(=O)[C@H]1C[C@@H]2CCN[C@H]2CS1 | 71 |
| CC(C)(C)c1cc(S(C)(=O)=O)c[nH]1 | 92 |
| CC(C)(C)c1ccc(S(C)(=O)=O)[nH]1 | 93 |
| CC(=O)[C@@]12[C@@H](CC[C@H]1S)OCN2C | 138 |
| COC(=O)[C@H]1CN(C)C[C@H]2SC[C@H]21 | 140 |
| C1C[C@H]2N[C@H]3COCS[C@H]3[C@@H]2CO1 | 177 |
| C#C[C@H]1CCC[C@@](N)(S(C)(=O)=O)C1 | 223 |
| O/N=C\[C@H]1CC[C@@H]2COCC[C@H]2S1 | 240 |
| C=CC/C=C/N[C@H](C=C)S(C)(=O)=O | 291 |

## C11H11Br (±0.9 kJ/mol)

| isomer | enthalpy above the lowest of these (kJ/mol) |
| --- | --- |
| C=Cc1cccc(/C=C/CBr)c1 | 0 |
| C=Cc1cccc(/C=C\CBr)c1 | 2 |